**Geometry, calculated (gas phase, Å, at the energy minimum)**

30
C10H13N2O4P
C -0.837 -1.099 -0.754
H -0.669 -0.541 -1.663
H -0.811 1.471 -1.145
H 3.154 0.503 -1.903
H -0.035 1.100 1.573
O -2.309 -4.919 -0.904
O -2.240 -5.099 1.254
C -0.742 -1.316 1.650
C -0.089 1.740 -0.373
H 1.555 0.003 -2.438
H -1.578 -2.825 -1.802
N -2.067 -4.479 0.213
C -1.539 -3.125 0.310
H 2.472 1.718 0.952
N 0.007 0.719 0.639
H 3.600 2.569 -0.121
H 2.284 3.459 0.640
H -1.224 4.711 -0.120
C 2.107 0.441 -1.608
P 1.530 2.149 -1.276
C -1.242 -2.599 1.562
H 2.022 -0.199 -0.730
C -0.575 3.010 0.279
O -0.966 3.924 -0.617
H -1.409 -3.196 2.445
O -0.582 3.198 1.470
C 2.561 2.503 0.200
C -0.530 -0.541 0.495
C -1.341 -2.387 -0.845
H -0.508 -0.895 2.618

Structure: CP(C)[C@@H](Nc1ccc([N+](=O)[O-])cc1)C(=O)O